Conformers, computed (isolated molecules, atoms numbered as in the SMILES, hydrogens last, ±0.1 kcal/mol)

**C#CC[C@H](C#N)CCO**

conformer	shape	ΔE (kcal/mol)
1	C2-C3-C4-C5 -174°; C3-C4-C7-C8 -177°; C4-C7-C8-O9 60°; C7-C8-O9-H18 -174°	0.00
2	C2-C3-C4-C5 65°; C3-C4-C7-C8 -175°; C4-C7-C8-O9 60°; C7-C8-O9-H18 -173°	0.17
3	C2-C3-C4-C5 -62°; C3-C4-C7-C8 -177°; C4-C7-C8-O9 60°; C7-C8-O9-H18 -171°	0.59
4	C2-C3-C4-C5 -174°; C3-C4-C7-C8 -172°; C4-C7-C8-O9 60°; C7-C8-O9-H18 69°	0.63
5	C2-C3-C4-C5 70°; C3-C4-C7-C8 -56°; C4-C7-C8-O9 -52°; C7-C8-O9-H18 -71°	1.04

**CO[C@H]1CCCCCCO1**

conformer	shape	ΔE (kcal/mol)
1	C1-O2-C3-C4 176°	0.00
2	C1-O2-C3-C4 170°	0.62
3	C1-O2-C3-C4 -61°	1.95
4	C1-O2-C3-C4 175°	2.18
5	C1-O2-C3-C4 175°	2.41

**Fc1ccc([C@@H]2C=C[C@H](CCl)C=C2)cc1**

conformer	shape	ΔE (kcal/mol)
1	C4-C5-C6-C7 -118°; C8-C9-C10-Cl11 -64°	0.00
2	C4-C5-C6-C7 -114°; C8-C9-C10-Cl11 171°	0.23